Bonds broken and formed, computed (isolated molecules, 298.15 K, bond dissociation enthalpies in kJ/mol, ±3 kJ/mol)

O=C(Cc1ccco1)Oc1ccccc1 + methane, C → COC(=O)Cc1ccco1 + benzene, c1ccccc1; broken O-C in O=C(Cc1ccco1)Oc1ccccc1 419, C-H in methane, C 438; formed O-C in COC(=O)Cc1ccco1 366, C-H in benzene, c1ccccc1 471; ΔH 857 - 837 = 20 kJ/mol